## Computed proton affinities (isolated molecules, 298.15 K, ±2 kJ/mol)

### CCN1CCC(C(=O)OC)CC1

{"ion_formed": "CC[NH+]1CCC(C(=O)OC)CC1", "atom": "N", "proton_affinity_kj_per_mol": 988.9}
{"ion_formed": "CCN1CCC(C(=O)[OH+]C)CC1", "atom": "O", "proton_affinity_kj_per_mol": 767.9}

### CCN1CCC(C(C)(C)C)CC1

{"ion_formed": "CC[NH+]1CCC(C(C)(C)C)CC1", "atom": "N", "proton_affinity_kj_per_mol": 986.3}

### CCN1CCC(C(F)(F)F)CC1

{"ion_formed": "CC[NH+]1CCC(C(F)(F)F)CC1", "atom": "N", "proton_affinity_kj_per_mol": 949.3}

### CCN1CCC(C2CC2)CC1

{"ion_formed": "CC[NH+]1CCC(C2CC2)CC1", "atom": "N", "proton_affinity_kj_per_mol": 996.9}